# Bond lengths and angles of F[C@H]1CC[C@H]1c1ccncc1 (calculated, isolated molecules, atoms numbered as in the SMILES, hydrogens last)

bond	length (Å)
F1-C2	1.374
C2-C3	1.525
C3-C4	1.548
C4-C5	1.549
C5-C6	1.502
C6:C7	1.394
C7:C8	1.387
C8:N9	1.337
N9:C10	1.333
C10:C11	1.391
C5-C2	1.551
C11:C6	1.391

angle	value (degrees)
F1-C2-C3	117.3
F1-C2-C5	117.3
C3-C2-C5	89.9
C2-C3-C4	87.0
C3-C4-C5	89.2
C4-C5-C6	116.4
C4-C5-C2	86.1
C6-C5-C2	113.0
C5-C6-C7	119.2
C5-C6-C11	124.1
C7-C6-C11	116.7
C6-C7-C8	119.7
C7-C8-N9	123.8
C8-N9-C10	116.3